Computed conformers (gas phase, atoms numbered as in the SMILES, hydrogens last, ±0.4 kJ/mol):

c1ccc(O[C@H]2C=C[C@@H]([C@@H]3CO3)C=C2)cc1

conformer,shape,ΔE (kJ/mol)
1,C3-C4-O5-C6 1°; C4-O5-C6-C7 158°; C8-C9-C10-C11 -93°,0.0
2,C3-C4-O5-C6 178°; C4-O5-C6-C7 79°; C8-C9-C10-C11 -94°,0.2
3,C3-C4-O5-C6 99°; C4-O5-C6-C7 -57°; C8-C9-C10-C11 29°,0.5
4,C3-C4-O5-C6 -1°; C4-O5-C6-C7 79°; C8-C9-C10-C11 29°,1.2

c1ccc(O[C@H]2C=C[C@H]([C@@H]3CO3)C=C2)cc1

conformer,shape,ΔE (kJ/mol)
1,C3-C4-O5-C6 -179°; C4-O5-C6-C7 158°; C8-C9-C10-C11 143°,0.0
2,C3-C4-O5-C6 178°; C4-O5-C6-C7 79°; C8-C9-C10-C11 143°,0.0
3,C3-C4-O5-C6 2°; C4-O5-C6-C7 157°; C8-C9-C10-C11 -98°,1.8
4,C3-C4-O5-C6 1°; C4-O5-C6-C7 -65°; C8-C9-C10-C11 143°,4.7

CN(C)c1cc2cccc(C(=O)O)c2[nH]1

conformer,shape,ΔE (kJ/mol)
1,C1-N2-C4-C5 139°; C9-C10-C11-O12 179°; C10-C11-O13-H26 180°; hydrogen bond N15-H···O12 2.15 Å,0.0
2,C1-N2-C4-C5 2°; C9-C10-C11-O12 -2°; C10-C11-O13-H26 180°,9.5
3,C1-N2-C4-C5 -145°; C9-C10-C11-O12 -175°; C10-C11-O13-H26 2°; hydrogen bond N15-H···O12 2.09 Å,19.3

C/C=N\Cc1ccco1

conformer,shape,ΔE (kJ/mol)
1,C2-N3-C4-C5 92°; N3-C4-C5-C6 110°,0.0
2,C2-N3-C4-C5 -180°; N3-C4-C5-C6 0°,0.7
3,C2-N3-C4-C5 91°; N3-C4-C5-C6 -8°,1.3
4,C2-N3-C4-C5 86°; N3-C4-C5-C6 -106°,4.6
5,C2-N3-C4-C5 76°; N3-C4-C5-C6 51°,5.4

18
C/C=N\Cc1ccco1 conformer 1, 0.0 kJ/mol
C -1.9107 0.5548 -1.6376
C -0.5826 1.2232 -1.8360
N 0.2978 1.5712 -0.9864
C 0.0591 1.3213 0.4348
C 0.6128 0.0058 0.8465
C 1.6614 -0.3597 1.6247
C 1.6938 -1.7924 1.6162
C 0.6634 -2.1828 0.8303
O -0.0107 -1.1021 0.3509
H -2.6980 1.1728 -2.0705
H -2.1457 0.3450 -0.6001
H -1.9101 -0.3911 -2.1798
H -0.3297 1.4348 -2.8741
H -0.9980 1.3802 0.7053
H 0.5872 2.0897 0.9951
H 2.3311 0.3098 2.1343
H 2.3890 -2.4383 2.1215
H 0.2899 -3.1423 0.5250

18
C/C=N\Cc1ccco1 conformer 2, 0.7 kJ/mol
C -1.3653 -1.5654 -2.4751
C -0.2769 -1.9123 -1.5043
N 0.1905 -1.2167 -0.5492
C -0.3695 0.1087 -0.3213
C 0.3259 0.7458 0.8283
C 1.3264 0.3497 1.6502
C 1.5400 1.4339 2.5659
C 0.6531 2.3966 2.2247
O -0.1015 1.9957 1.1618
H -0.9774 -1.6212 -3.4927
H -1.7835 -0.5768 -2.3143
H -2.1666 -2.3013 -2.4009
H 0.1728 -2.8946 -1.6361
H -1.4410 0.0509 -0.1067
H -0.2554 0.7416 -1.2069
H 1.8366 -0.5939 1.5992
H 2.2566 1.4848 3.3658
H 0.4352 3.3743 2.6116

18
C/C=N\Cc1ccco1 conformer 3, 1.3 kJ/mol
C 1.1074 -1.2036 -1.8979
C 1.1006 -1.9060 -0.5694
N 1.1386 -1.4003 0.5971
C 1.2091 0.0500 0.7131
C -0.1603 0.6295 0.7925
C -1.4041 0.1115 0.6457
C -2.3165 1.2015 0.8415
C -1.5532 2.2900 1.0902
O -0.2302 1.9622 1.0656
H 2.1275 -1.1351 -2.2805
H 0.6889 -0.2024 -1.8420
H 0.5311 -1.7811 -2.6178
H 1.0638 -2.9931 -0.6058
H 1.7591 0.5192 -0.1086
H 1.7440 0.2845 1.6332
H -1.6386 -0.9175 0.4428
H -3.3907 1.1706 0.8047
H -1.7765 3.3200 1.2957

18
C/C=N\Cc1ccco1 conformer 4, 4.6 kJ/mol
C 0.8002 2.2840 -0.4462
C 1.8684 1.2614 -0.1926
N 1.8506 0.2318 0.5536
C 0.6389 -0.0686 1.3218
C -0.3372 -0.8454 0.5144
C -1.5174 -0.5254 -0.0769
C -1.9649 -1.7063 -0.7537
C -1.0194 -2.6471 -0.5198
O -0.0207 -2.1432 0.2516
H 0.4324 2.1682 -1.4670
H 1.2244 3.2845 -0.3676
H -0.0470 2.2046 0.2271
H 2.7934 1.4168 -0.7456
H 0.9451 -0.6615 2.1819
H 0.1375 0.8259 1.6948
H -2.0081 0.4309 -0.0345
H -2.8632 -1.8354 -1.3301
H -0.9132 -3.6752 -0.8111